Computed conformers (isolated molecules, atoms numbered as in the SMILES, hydrogens last, ±0.1 kcal/mol):

**C[C@@H](F)C[N+](=O)[O-]**

| conformer | shape | relative energy (kcal/mol) |
| --- | --- | --- |
| 1 | C1-C2-C4-N5 177°; C2-C4-N5-O6 129° | 0.00 |
| 2 | C1-C2-C4-N5 64°; C2-C4-N5-O6 63° | 0.38 |
| 3 | C1-C2-C4-N5 -53°; C2-C4-N5-O6 84° | 1.25 |

**C[C@@H](CBr)[C@@H]1CC[C@@H]1S(=O)(=O)CO**

| conformer | shape | relative energy (kcal/mol) |
| --- | --- | --- |
| 1 | C1-C2-C3-Br4 65°; C1-C2-C5-C6 -172°; C7-C8-S9-O10 70°; C8-S9-C12-O13 -63°; S9-C12-O13-H28 -55° | 0.00 |
| 2 | C1-C2-C3-Br4 -65°; C1-C2-C5-C6 -179°; C7-C8-S9-O10 -41°; C8-S9-C12-O13 69°; S9-C12-O13-H28 54° | 0.08 |
| 3 | C1-C2-C3-Br4 -174°; C1-C2-C5-C6 47°; C7-C8-S9-O10 -38°; C8-S9-C12-O13 69°; S9-C12-O13-H28 53° | 1.10 |
| 4 | C1-C2-C3-Br4 70°; C1-C2-C5-C6 -177°; C7-C8-S9-O10 177°; C8-S9-C12-O13 69°; S9-C12-O13-H28 53° | 1.23 |
| 5 | C1-C2-C3-Br4 52°; C1-C2-C5-C6 -103°; C7-C8-S9-O10 -169°; C8-S9-C12-O13 69°; S9-C12-O13-H28 53° | 2.69 |